# Computed bond dissociation enthalpy by substituent (isolated molecules, 298.15 K, ±0.5 kcal/mol)

{"substituent": "methyl", "molecule": "CN(C(=O)O)c1ccc(Cl)cc1", "product": "CN(C([O])=O)c1ccc(Cl)cc1 + [H]", "bond_dissociation_enthalpy_kcal_per_mol": 107.2}
{"substituent": "ethyl", "molecule": "CCN(C(=O)O)c1ccc(Cl)cc1", "product": "CCN(C([O])=O)c1ccc(Cl)cc1 + [H]", "bond_dissociation_enthalpy_kcal_per_mol": 108.1}
{"substituent": "silyl", "molecule": "O=C(O)N([SiH3])c1ccc(Cl)cc1", "product": "[O]C(=O)N([SiH3])c1ccc(Cl)cc1 + [H]", "bond_dissociation_enthalpy_kcal_per_mol": 109.3}
{"substituent": "cyanomethyl", "molecule": "N#CCN(C(=O)O)c1ccc(Cl)cc1", "product": "N#CCN(C([O])=O)c1ccc(Cl)cc1 + [H]", "bond_dissociation_enthalpy_kcal_per_mol": 109.5}
{"substituent": "nitro", "molecule": "O=C(O)N(c1ccc(Cl)cc1)[N+](=O)[O-]", "product": "[O]C(=O)N(c1ccc(Cl)cc1)[N+](=O)[O-] + [H]", "bond_dissociation_enthalpy_kcal_per_mol": 110.9}
{"substituent": "H", "molecule": "O=C(O)Nc1ccc(Cl)cc1", "product": "[O]C(=O)Nc1ccc(Cl)cc1 + [H]", "bond_dissociation_enthalpy_kcal_per_mol": 111.1}

{"substituent": "H", "molecule": "CSC(=O)CC=O", "product": "CSC(=O)[CH]C=O + [H]", "bond_dissociation_enthalpy_kcal_per_mol": 90.1}
{"substituent": "methyl", "molecule": "CSC(=O)CC(C)=O", "product": "CSC(=O)[CH]C(C)=O + [H]", "bond_dissociation_enthalpy_kcal_per_mol": 91.4}
{"substituent": "amino", "molecule": "CSC(=O)CC(N)=O", "product": "CSC(=O)[CH]C(N)=O + [H]", "bond_dissociation_enthalpy_kcal_per_mol": 91.7}
{"substituent": "2-furyl", "molecule": "CSC(=O)CC(=O)c1ccco1", "product": "CSC(=O)[CH]C(=O)c1ccco1 + [H]", "bond_dissociation_enthalpy_kcal_per_mol": 92.3}
{"substituent": "vinyl", "molecule": "C=CC(=O)CC(=O)SC", "product": "C=CC(=O)[CH]C(=O)SC + [H]", "bond_dissociation_enthalpy_kcal_per_mol": 92.7}
{"substituent": "tert-butyl", "molecule": "CSC(=O)CC(=O)C(C)(C)C", "product": "CSC(=O)[CH]C(=O)C(C)(C)C + [H]", "bond_dissociation_enthalpy_kcal_per_mol": 93.4}
{"substituent": "isopropenyl", "molecule": "C=C(C)C(=O)CC(=O)SC", "product": "C=C(C)C(=O)[CH]C(=O)SC + [H]", "bond_dissociation_enthalpy_kcal_per_mol": 94.7}

{"substituent": "silyl", "molecule": "COC(O)([SiH3])CNC(C)=O", "product": "[CH2]OC(O)([SiH3])CNC(C)=O + [H]", "bond_dissociation_enthalpy_kcal_per_mol": 95.9}
{"substituent": "difluoromethyl", "molecule": "COC(O)(CNC(C)=O)C(F)F", "product": "[CH2]OC(O)(CNC(C)=O)C(F)F + [H]", "bond_dissociation_enthalpy_kcal_per_mol": 96.7}
{"substituent": "H", "molecule": "COC(O)CNC(C)=O", "product": "[CH2]OC(O)CNC(C)=O + [H]", "bond_dissociation_enthalpy_kcal_per_mol": 97.0}
{"substituent": "ethynyl", "molecule": "C#CC(O)(CNC(C)=O)OC", "product": "C#CC(O)(CNC(C)=O)O[CH2] + [H]", "bond_dissociation_enthalpy_kcal_per_mol": 98.0}
{"substituent": "hydroxy", "molecule": "COC(O)(O)CNC(C)=O", "product": "[CH2]OC(O)(O)CNC(C)=O + [H]", "bond_dissociation_enthalpy_kcal_per_mol": 98.3}
{"substituent": "carboxy", "molecule": "COC(O)(CNC(C)=O)C(=O)O", "product": "[CH2]OC(O)(CNC(C)=O)C(=O)O + [H]", "bond_dissociation_enthalpy_kcal_per_mol": 98.7}